Conformers (computed, gas phase, atoms numbered as in the SMILES, hydrogens last, machine-learned potential, ±0.4 kJ/mol):

CC/C=C\c1cccc([SiH3])c1

conformer,shape,ΔE (kJ/mol)
1,C1-C2-C3-C4 -110°; C3-C4-C5-C6 -140°,0.0
2,C1-C2-C3-C4 -136°; C3-C4-C5-C6 142°,0.3
3,C1-C2-C3-C4 111°; C3-C4-C5-C6 -42°,0.5
4,C1-C2-C3-C4 -136°; C3-C4-C5-C6 -39°,0.7
5,C1-C2-C3-C4 -136°; C3-C4-C5-C6 -40°,0.7

C=Cc1cc([N+](=O)[O-])cnc1OC[C@H]1CCCN1

conformer,shape,ΔE (kJ/mol)
1,C1-C2-C3-C4 22°; C4-C5-N6-O7 -1°; N10-C11-O12-C13 3°; C11-O12-C13-C14 179°; O12-C13-C14-C15 -180°,0.0
2,C1-C2-C3-C4 -19°; C4-C5-N6-O7 -1°; N10-C11-O12-C13 -3°; C11-O12-C13-C14 -82°; O12-C13-C14-C15 -178°,1.7
3,C1-C2-C3-C4 -24°; C4-C5-N6-O7 1°; N10-C11-O12-C13 -12°; C11-O12-C13-C14 -90°; O12-C13-C14-C15 -61°,3.9
4,C1-C2-C3-C4 -28°; C4-C5-N6-O7 -179°; N10-C11-O12-C13 -3°; C11-O12-C13-C14 -179°; O12-C13-C14-C15 -59°,4.2
5,C1-C2-C3-C4 -23°; C4-C5-N6-O7 -179°; N10-C11-O12-C13 0°; C11-O12-C13-C14 -177°; O12-C13-C14-C15 62°,7.4